Conformers (computed, isolated molecules, atoms numbered as in the SMILES, hydrogens last, machine-learned potential, ±0.4 kJ/mol):

COC(=O)c1csc(/C=C/F)c1:

{"conformer": "1", "shape": "C1-O2-C3-O4 1°; O2-C3-C5-C6 1°; S7-C8-C9-C10 0°", "relative_energy_kj_per_mol": 0.0}
{"conformer": "2", "shape": "C1-O2-C3-O4 0°; O2-C3-C5-C6 -180°; S7-C8-C9-C10 -1°", "relative_energy_kj_per_mol": 0.7}
{"conformer": "3", "shape": "C1-O2-C3-O4 0°; O2-C3-C5-C6 0°; S7-C8-C9-C10 152°", "relative_energy_kj_per_mol": 3.4}
{"conformer": "4", "shape": "C1-O2-C3-O4 0°; O2-C3-C5-C6 0°; S7-C8-C9-C10 179°", "relative_energy_kj_per_mol": 4.2}
{"conformer": "5", "shape": "C1-O2-C3-O4 0°; O2-C3-C5-C6 -180°; S7-C8-C9-C10 -180°", "relative_energy_kj_per_mol": 5.2}

COC(=O)c1csc(/C=C\F)c1:

{"conformer": "1", "shape": "C1-O2-C3-O4 0°; O2-C3-C5-C6 0°; S7-C8-C9-C10 0°", "relative_energy_kj_per_mol": 0.0}
{"conformer": "2", "shape": "C1-O2-C3-O4 0°; O2-C3-C5-C6 -180°; S7-C8-C9-C10 0°", "relative_energy_kj_per_mol": 1.0}
{"conformer": "3", "shape": "C1-O2-C3-O4 0°; O2-C3-C5-C6 -180°; S7-C8-C9-C10 -180°", "relative_energy_kj_per_mol": 4.1}
{"conformer": "4", "shape": "C1-O2-C3-O4 0°; O2-C3-C5-C6 0°; S7-C8-C9-C10 -180°", "relative_energy_kj_per_mol": 4.3}

COC(=O)c1csc(CN(C#N)P(C)C)n1:

{"conformer": "1", "shape": "C1-O2-C3-O4 0°; O2-C3-C5-C6 -175°; S7-C8-C9-N10 138°; C8-C9-N10-C11 -71°; C9-N10-P13-C14 -112°", "relative_energy_kj_per_mol": 0.0}
{"conformer": "2", "shape": "C1-O2-C3-O4 0°; O2-C3-C5-C6 -176°; S7-C8-C9-N10 132°; C8-C9-N10-C11 -68°; C9-N10-P13-C14 149°", "relative_energy_kj_per_mol": 0.0}
{"conformer": "3", "shape": "C1-O2-C3-O4 0°; O2-C3-C5-C6 -180°; S7-C8-C9-N10 76°; C8-C9-N10-C11 -76°; C9-N10-P13-C14 -98°", "relative_energy_kj_per_mol": 2.1}
{"conformer": "4", "shape": "C1-O2-C3-O4 0°; O2-C3-C5-C6 -179°; S7-C8-C9-N10 18°; C8-C9-N10-C11 74°; C9-N10-P13-C14 -128°", "relative_energy_kj_per_mol": 3.6}

COC(=O)c1csc(/N=N/c2cc[nH]n2)c1:

{"conformer": "1", "shape": "C1-O2-C3-O4 0°; O2-C3-C5-C6 179°; S7-C8-N9-N10 0°; N9-N10-C11-C12 0°", "relative_energy_kj_per_mol": 0.0}
{"conformer": "2", "shape": "C1-O2-C3-O4 0°; O2-C3-C5-C6 -180°; S7-C8-N9-N10 180°; N9-N10-C11-C12 0°", "relative_energy_kj_per_mol": 11.7}
{"conformer": "3", "shape": "C1-O2-C3-O4 0°; O2-C3-C5-C6 1°; S7-C8-N9-N10 179°; N9-N10-C11-C12 0°", "relative_energy_kj_per_mol": 12.6}